Calculated conformers (isolated molecules, atoms numbered as in the SMILES, hydrogens last, from a machine-learned potential, ±0.1 kcal/mol)

O=CN1CCO[C@H](CO)C1:

conformer: shape | energy above the lowest (kcal/mol)
- 1: O1-C2-N3-C4 2°; O6-C7-C8-O9 -59°; C7-C8-O9-H19 55° | 0.00
- 2: O1-C2-N3-C4 2°; O6-C7-C8-O9 59°; C7-C8-O9-H19 -50° | 0.10
- 3: O1-C2-N3-C4 2°; O6-C7-C8-O9 179°; C7-C8-O9-H19 -179° | 1.28
- 4: O1-C2-N3-C4 1°; O6-C7-C8-O9 178°; C7-C8-O9-H19 -77° | 1.59
- 5: O1-C2-N3-C4 -175°; O6-C7-C8-O9 179°; C7-C8-O9-H19 -72° | 2.15

O=C(CC1CC1)O/N=C/CO:

- 1: O1-C2-C3-C4 16°; C2-C3-C4-C5 158°; O1-C2-O7-N8 3°; C2-O7-N8-C9 -177°; N8-C9-C10-O11 -1°; hydrogen bond O11-H···N8 2.07 Å | 0.00
- 2: O1-C2-C3-C4 -79°; C2-C3-C4-C5 -84°; O1-C2-O7-N8 1°; C2-O7-N8-C9 179°; N8-C9-C10-O11 0°; hydrogen bond O11-H···N8 2.08 Å | 0.20
- 3: O1-C2-C3-C4 3°; C2-C3-C4-C5 156°; O1-C2-O7-N8 179°; C2-O7-N8-C9 -180°; N8-C9-C10-O11 0°; hydrogen bond O11-H···N8 2.09 Å | 0.91
- 4: O1-C2-C3-C4 -7°; C2-C3-C4-C5 -86°; O1-C2-O7-N8 2°; C2-O7-N8-C9 -174°; N8-C9-C10-O11 -118° | 1.04
- 5: O1-C2-C3-C4 109°; C2-C3-C4-C5 -77°; O1-C2-O7-N8 -2°; C2-O7-N8-C9 179°; N8-C9-C10-O11 120° | 1.20

O=C(CC1CC1)O/N=C\CO:

- 1: O1-C2-C3-C4 97°; C2-C3-C4-C5 -79°; O1-C2-O7-N8 -14°; C2-O7-N8-C9 77°; N8-C9-C10-O11 -107°; hydrogen bond O11-H···O1 2.03 Å | 0.00
- 2: O1-C2-C3-C4 129°; C2-C3-C4-C5 163°; O1-C2-O7-N8 0°; C2-O7-N8-C9 -177°; N8-C9-C10-O11 59° | 0.39
- 3: O1-C2-C3-C4 -5°; C2-C3-C4-C5 -156°; O1-C2-O7-N8 -179°; C2-O7-N8-C9 -179°; N8-C9-C10-O11 172° | 0.48

O=C(O)/C=N\C(=O)CCC(=O)O:

- 1: O1-C2-O3-H13 -1°; O1-C2-C4-N5 15°; C4-N5-C6-O7 86°; N5-C6-C8-C9 -179°; C6-C8-C9-C10 70° | 0.00
- 2: O1-C2-O3-H13 1°; O1-C2-C4-N5 -13°; C4-N5-C6-O7 -90°; N5-C6-C8-C9 -166°; C6-C8-C9-C10 -176° | 0.11
- 3: O1-C2-O3-H13 4°; O1-C2-C4-N5 -160°; C4-N5-C6-O7 83°; N5-C6-C8-C9 -171°; C6-C8-C9-C10 -69° | 0.46
- 4: O1-C2-O3-H13 177°; O1-C2-C4-N5 -146°; C4-N5-C6-O7 -61°; N5-C6-C8-C9 -142°; C6-C8-C9-C10 61°; hydrogen bond O3-H···O7 1.80 Å | 0.66
- 5: O1-C2-O3-H13 176°; O1-C2-C4-N5 -144°; C4-N5-C6-O7 -60°; N5-C6-C8-C9 -37°; C6-C8-C9-C10 -57°; hydrogen bond O3-H···O7 1.81 Å | 1.49